## Enthalpies of isomers (computed, isolated molecules, 298.15 K)

### C5H11NO2 (±0.18 kcal/mol)

isomer,relative enthalpy (kcal/mol)
N[C@@H]1CCC[C@@H](O)O1,0.0
N[C@@H]1CCC[C@H](O)O1,0.7

### C7H10O4S (±0.2 kcal/mol)

isomer,relative enthalpy (kcal/mol)
CS[C@@H]1C[C@@H](OC(C)=O)C(=O)O1,0.0
CS[C@@H]1C[C@H](OC(C)=O)C(=O)O1,0.5

### C13H12N2 (±0.2 kcal/mol)

isomer,relative enthalpy (kcal/mol)
N#Cc1ccc(/N=C/C=C/C2CC2)cc1,0.0
N#Cc1ccc(/N=C/C=C\C2CC2)cc1,0.2
N#Cc1ccc(/N=C\C=C\C2CC2)cc1,0.4
N#Cc1ccc(/N=C\C=C/C2CC2)cc1,2.4

### C4H6N2O5 (±0.5 kcal/mol)

isomer,relative enthalpy (kcal/mol)
NC(=O)CC(=O)OC[N+](=O)[O-],0.0
NC(=O)[C@@H](O)C(=O)C[N+](=O)[O-],8.4
O=CCNC(=O)OC[N+](=O)[O-],13.9
COC(=O)C[C@@H](N=O)[N+](=O)[O-],69.8

### C8H5ClN2S2 (±0.2 kcal/mol)

isomer,relative enthalpy (kcal/mol)
Clc1scnc1/C=C/c1nccs1,0.0
Clc1scnc1/C=C\c1nccs1,4.4

### C7H15OP (±0.19 kcal/mol)

isomer,relative enthalpy (kcal/mol)
CP(C)[C@@H]1CC[C@@H]1CO,0.0
CP(C)[C@@H]1CC[C@H]1CO,0.2

### C6H11NO5S (±0.2 kcal/mol)

isomer,relative enthalpy (kcal/mol)
CO/C(CC(=O)O)=N/CS(C)(=O)=O,0.0
CO/C(CC(=O)O)=N\CS(C)(=O)=O,3.7

### C12H12O2 (±0.2 kcal/mol)

isomer,relative enthalpy (kcal/mol)
C=C(/C=C/[C@@H]1CO1)Oc1ccccc1,0.0
C=C(/C=C\[C@@H]1CO1)Oc1ccccc1,2.1